Bond strengths of CS(=O)(=O)C(=O)C=CC(O)[SiH3] (calculated, gas phase, 298.15 K, some bonds left out, from a machine-learned potential, ±0.5 kcal/mol)

bond: radicals formed | bond dissociation enthalpy (kcal/mol)
C-Si: CS(=O)(=O)C(=O)C=C[CH]O + [SiH3] | 52.4
C-S: C[S](=O)=O + O=[C]C=CC(O)[SiH3] | 59.4
C-H: CS(=O)(=O)C(=O)C=C[C](O)[SiH3] + [H] (hydrogen atom) | 73.6
C-O: CS(=O)(=O)C(=O)C=C[CH][SiH3] + [OH] (hydroxyl radical) | 75.3
Si-H: CS(=O)(=O)C(=O)C=CC(O)[SiH2] + [H] (hydrogen atom) | 93.2
C-C: [CH]=CC(=O)S(C)(=O)=O + O[CH][SiH3] | 95.1
O-H: CS(=O)(=O)C(=O)C=CC([O])[SiH3] + [H] (hydrogen atom) | 96.6
C-H: [CH2]S(=O)(=O)C(=O)C=CC(O)[SiH3] + [H] (hydrogen atom) | 105.4
C-H: CS(=O)(=O)C(=O)[C]=CC(O)[SiH3] + [H] (hydrogen atom) | 106.6
C-H: CS(=O)(=O)C(=O)C=[C]C(O)[SiH3] + [H] (hydrogen atom) | 109.2